Calculated acidities (gas phase, 298.15 K, ±1.8 kJ/mol):

C=CC(=C)C(=O)O

| ion formed | atom | deprotonation enthalpy (kJ/mol) |
| --- | --- | --- |
| C=CC(=C)C(=O)[O-] | O | 1427.6 |

N#CN1CCN(N)CC1

| ion formed | atom | deprotonation enthalpy (kJ/mol) |
| --- | --- | --- |
| N#CN1CCN([NH-])CC1 | N | 1589.0 |

C#CC=C=CCS

| ion formed | atom | deprotonation enthalpy (kJ/mol) |
| --- | --- | --- |
| C#CC=C=CC[S-] | S | 1446.0 |
| [C-]#CC=C=CCS | C | 1542.7 |

C=C(C)N(C#N)C(=O)O

| ion formed | atom | deprotonation enthalpy (kJ/mol) |
| --- | --- | --- |
| C=C(C)N(C#N)C(=O)[O-] | O | 1339.7 |

NC(=O)CC=CF

| ion formed | atom | deprotonation enthalpy (kJ/mol) |
| --- | --- | --- |
| [NH-]C(=O)CC=CF | N | 1489.7 |
| NC(=O)[CH-]C=CF | C | 1494.0 |

CC(=O)C1NC1C=O

| ion formed | atom | deprotonation enthalpy (kJ/mol) |
| --- | --- | --- |
| [CH2-]C(=O)C1NC1C=O | C | 1467.3 |
| CC(=O)[C-]1NC1C=O | C | 1521.9 |
| CC(=O)C1[N-]C1C=O | N | 1524.1 |
| CC(=O)C1N[C-]1C=O | C | 1527.6 |

C=CCCC#CN

| ion formed | atom | deprotonation enthalpy (kJ/mol) |
| --- | --- | --- |
| C=CCCC#C[NH-] | N | 1516.3 |

C=CCCCC#N

| ion formed | atom | deprotonation enthalpy (kJ/mol) |
| --- | --- | --- |
| C=CCC[CH-]C#N | C | 1561.9 |

CC(=O)ON=CC(=O)O

| ion formed | atom | deprotonation enthalpy (kJ/mol) |
| --- | --- | --- |
| CC(=O)ON=CC(=O)[O-] | O | 1377.3 |
| [CH2-]C(=O)ON=CC(=O)O | C | 1464.1 |

CSCC(O)CCl

| ion formed | atom | deprotonation enthalpy (kJ/mol) |
| --- | --- | --- |
| CSCC([O-])CCl | O | 1501.2 |